Reaction enthalpies from bond strengths, computed (gas phase, 298.15 K, bond dissociation enthalpies in kJ/mol, machine-learned potential, ±2 kJ/mol)

Oc1nc(C2CC2)c[nH]1 + O → Oc1nc(C2CC2)c(O)[nH]1 + [H][H]
Broken: C-H in Oc1nc(C2CC2)c[nH]1 504.7, O-H in O 496.4
Formed: C-O in Oc1nc(C2CC2)c(O)[nH]1 483.1, H-H in [H][H] 435.4
ΔH = 1001.1 - 918.5 = 82.6 kJ/mol

BrCC=NCCc1ccccc1 + CCl → CCCN=CCBr + Clc1ccccc1
Broken: C-C in BrCC=NCCc1ccccc1 437.8, C-Cl in CCl 349.7
Formed: C-C in CCCN=CCBr 377.5, C-Cl in Clc1ccccc1 405.4
ΔH = 787.5 - 782.9 = 4.6 kJ/mol

O=S(=O)(CF)NCCO + [H][H] → O + CCNS(=O)(=O)CF
Broken: O-C in O=S(=O)(CF)NCCO 402.8, H-H in [H][H] 435.4
Formed: O-H in O 496.4, C-H in CCNS(=O)(=O)CF 428.1
ΔH = 838.2 - 924.5 = -86.3 kJ/mol

C=CC=C(C=C)C=O + Cl → C=CCl + C=CC(=C)C=O
Broken: C-C in C=CC=C(C=C)C=O 494.3, Cl-H in Cl 431.1
Formed: C-Cl in C=CCl 396.0, C-H in C=CC(=C)C=O 472.9
ΔH = 925.4 - 868.9 = 56.5 kJ/mol